Calculated electron affinities of radicals (isolated molecules, 298.15 K, machine-learned potential, ±2 kJ/mol)

radical,anion,electron affinity (kJ/mol)
N#C[CH]N=CCC(=O)O,N#C[CH-]N=CCC(=O)O,241
N#CCN=C[CH]C(=O)O,N#CCN=C[CH-]C(=O)O,295
N#CCN=CCC([O])=O,N#CCN=CCC(=O)[O-],392
[O]Cc1ccc(F)o1,[O-]Cc1ccc(F)o1,223
C[CH]C(=O)NCC(C)(C)C,C[CH-]C(=O)NCC(C)(C)C,128
CCC(=O)[N]CC(C)(C)C,CCC(=O)[N-]CC(C)(C)C,258
CSC1C[N]CNC1,CSC1C[N-]CNC1,123